**Vibrations, calculated (isolated molecules, harmonic)**

N#Cc1coc(Cl)n1, C4HClN2O

Harmonic vibrations (cm^-1): 127, 140, 264, 330, 454, 480, 558, 636, 650, 708, 798, 960, 1000, 1148, 1183, 1282, 1315, 1562, 1607, 2300, 3310
Zero-point energy: 124.5 kJ/mol
Entropy at 298.15 K (vibrations below 60 cm^-1 counted as 60): 340.4 J/(mol K)
Rotational constants (GHz): 6.407, 0.954, 0.830

C=C[C@@H]1CC(=O)N(C(=O)OC)C1, C8H11NO3

Harmonic vibrations (cm^-1): 45, 67, 100, 116, 140, 152, 167, 218, 243, 293, 330, 385, 429, 492, 536, 608, 636, 666, 720, 794, 822, 886, 913, 945, 996, 1013, 1022, 1050, 1065, 1093, 1164, 1188, 1199, 1208, 1229, 1244, 1260, 1280, 1320, 1344, 1370, 1386, 1410, 1461, 1476, 1484, 1498, 1509, 1533, 1696, 1776, 1823, 3021, 3046, 3049, 3069, 3135, 3142, 3143, 3152, 3157, 3186, 3244
Zero-point energy: 491.3 kJ/mol
Entropy at 298.15 K (vibrations below 60 cm^-1 counted as 60): 452.7 J/(mol K)
Rotational constants (GHz): 2.235, 0.534, 0.443